Isomers (calculated, isolated molecules, 298.15 K, from a machine-learned potential, ±0.3 kcal/mol)

**C7H9NO2**

isomer	enthalpy above the lowest of these (kcal/mol)
C#C/C(CCC(=O)O)=N\C	0.0
C#C/C(CCC(=O)O)=N/C	4.6

**C12H17FN4O6**

isomer	enthalpy above the lowest of these (kcal/mol)
CC[C@]1([N+](=O)[O-])[C@H](C(=O)OC)N[C@@H](NC(C)=O)[C@H](F)[C@]1(O)C#N	0.0
CC[C@]1([N+](=O)[O-])[C@H](C(=O)OC)N[C@H](NC(C)=O)[C@H](F)[C@]1(O)C#N	0.1
CC[C@]1([N+](=O)[O-])[C@H](C(=O)OC)N[C@H](NC(C)=O)[C@H](F)[C@@]1(O)C#N	1.0
CC[C@]1([N+](=O)[O-])[C@H](C(=O)OC)N[C@H](NC(C)=O)[C@@H](F)[C@@]1(O)C#N	2.7